**Computed conformers (isolated molecules, atoms numbered as in the SMILES, hydrogens last, from a machine-learned potential, ±0.004 eV)**

CS(=O)(=O)/C=C/C=C\C=C\c1ccncc1

conformer	shape	ΔE (eV)
1	C1-S2-C5-C6 -113°; C5-C6-C7-C8 180°; C7-C8-C9-C10 179°; C9-C10-C11-C12 -1°	0.000
2	C1-S2-C5-C6 -112°; C5-C6-C7-C8 -180°; C7-C8-C9-C10 178°; C9-C10-C11-C12 -8°	0.001

C[S@](=O)/C=C/C=C/C=C\B(O)O

conformer	shape	ΔE (eV)
1	C1-S2-C4-C5 -122°; C4-C5-C6-C7 -180°; C6-C7-C8-C9 179°; C8-C9-B10-O11 -178°; C9-B10-O11-H22 0°	0.000
2	C1-S2-C4-C5 -119°; C4-C5-C6-C7 -179°; C6-C7-C8-C9 177°; C8-C9-B10-O11 144°; C9-B10-O11-H22 178°	0.066